**Calculated tautomeric equilibria (isolated molecules, 298.15 K, from a machine-learned potential, ±0.5 kcal/mol)**

tautomer A	tautomer B	ΔH (A to B) (kcal/mol)	ΔG (A to B) (kcal/mol)	B at equilibrium (%)
CSC1CCC(=O)C(OC(C)=O)C1	C=C(O)OC1CC(SC)CCC1=O	26.9	27.3	<1
CSC1CCC(=O)C(OC(C)=O)C1	CSC1CCC(O)=C(OC(C)=O)C1	9.0	8.4	<1
CSC1CCC(=O)C(OC(C)=O)C1	C=C(O)OC1=C(O)CCC(SC)C1	32.7	33.6	<1
CSC1CCC(=O)C(OC(C)=O)C1	C=C(O)OC1CC(SC)CC=C1O	36.0	36.2	<1
CSC1CCC(=O)C([N+](=O)[O-])C1	CSC1CC=C(O)C([N+](=O)[O-])C1	6.3	6.6	<1
CSC1CCC(=O)C([N+](=O)[O-])C1	CSC1CCC(=O)C(=[N+]([O-])O)C1	1.4	2.4	2
CSC1CCC(=O)C([N+](=O)[O-])C1	CSC1CCC(O)=C([N+](=O)[O-])C1	-2.1	-1.4	91
CSC1CCC(=O)C([N+](=O)[O-])C1	CSC1CC=C(O)C(=[N+]([O-])O)C1	11.3	11.5	<1
CSC1CCC(=O)CC1	CSC1CC=C(O)CC1	9.0	8.9	<1
CSC1CCCCC1=O	CSC1CCCC=C1O	8.5	8.9	<1
CSC1CCCCC1=O	CSC1=C(O)CCCC1	4.8	4.9	<1
N#CC1CC(C(F)(F)F)CCC1=O	N#CC1=C(O)CCC(C(F)(F)F)C1	0.8	0.8	20
N#CC1CC(C(F)(F)F)CCC1=O	N#CC1CC(C(F)(F)F)CC=C1O	8.2	8.2	<1
N#CC1CC(C2CC2)CCC1=O	N#CC1=C(O)CCC(C2CC2)C1	1.6	1.7	6
N#CC1CC(C2CC2)CCC1=O	N#CC1CC(C2CC2)CC=C1O	9.0	8.9	<1